Calculated proton affinities (gas phase, 298.15 K, machine-learned potential, ±0.02 eV)

COP(=O)(CS)OC:

ion formed: atom; proton affinity (eV)
- COP(=[OH+])(CS)OC: O; 9.193
- COP(=O)(CS)[OH+]C: O; 7.921

COP(=O)(CSC)OC:

- COP(=[OH+])(CSC)OC: O; 9.301
- COP(=O)(C[SH+]C)OC: S; 8.849
- COP(=O)(CSC)[OH+]C: O; 8.255

COP(=O)(C[Si](C)(C)C)OC:

- COP(=[OH+])(C[Si](C)(C)C)OC: O; 9.475
- COP(=O)(C[Si](C)(C)C)[OH+]C: O; 8.280

COP(=O)(Cc1ccc(C)cc1)OC:

- COP(=[OH+])(Cc1ccc(C)cc1)OC: O; 9.460
- COP(=O)(Cc1ccc(C)cc1)[OH+]C: O; 8.300

COP(=O)(Cc1ccc(N)cc1)OC:

- COP(=[OH+])(Cc1ccc(N)cc1)OC: O; 9.556
- COP(=O)(Cc1ccc([NH3+])cc1)OC: N; 9.214
- COP(=O)(Cc1ccc(N)cc1)[OH+]C: O; 8.368

COP(=O)(Cc1ccc([N+](=O)[O-])cc1)OC:

- COP(=[OH+])(Cc1ccc([N+](=O)[O-])cc1)OC: O; 9.036
- COP(=O)(Cc1ccc([N+](=O)[O-])cc1)[OH+]C: O; 7.865

COP(=O)(Cc1ccco1)OC:

- COP(=[OH+])(Cc1ccco1)OC: O; 9.423
- COP(=O)(Cc1ccco1)[OH+]C: O; 8.369

COP(C)(=O)OC:

- COP(C)(=[OH+])OC: O; 9.245
- COP(C)(=O)[OH+]C: O; 7.975

COP(C)(=O)OCC(=O)O:

- COP(C)(=[OH+])OCC(=O)O: O; 9.450
- C[OH+]P(C)(=O)OCC(=O)O: O; 8.623
- COP(C)(=O)[OH+]CC(=O)O: O; 8.142

COP(C)(=O)OCC(F)F:

- COP(C)(=[OH+])OCC(F)F: O; 9.223
- C[OH+]P(C)(=O)OCC(F)F: O; 8.109
- COP(C)(=O)[OH+]CC(F)F: O; 7.899

COP(C)(=O)OCC1CO1:

- COP(C)(=[OH+])OCC1CO1: O; 9.647
- C[OH+]P(C)(=O)OCC1CO1: O; 8.682
- COP(C)(=O)[OH+]CC1CO1: O; 8.342

COP(C)(=O)OCC=O:

- COP(C)(=[OH+])OCC=O: O; 9.428
- C[OH+]P(C)(=O)OCC=O: O; 8.553
- COP(C)(=O)[OH+]CC=O: O; 8.151